**Geometry and vibrations (calculated, isolated molecules, Å, at the energy minimum)**

C#C[C@H]1[C@H](NN)[C@](F)(N(C)C)N[C@@]1(O[C@H](F)c1nnn[nH]1)C(N)=O, C11H17F2N9O2

Frequencies (harmonic, cm-1): 25, 29, 48, 57, 78, 86, 92, 112, 119, 125, 143, 157, 164, 176, 206, 211, 221, 226, 249, 271, 297, 314, 322, 335, 344, 376, 380, 399, 430, 443, 461, 486, 528, 536, 548, 569, 580, 615, 622, 638, 646, 671, 674, 688, 721, 722, 782, 793, 797, 836, 854, 884, 919, 967, 990, 996, 1015, 1024, 1071, 1077, 1080, 1083, 1089, 1093, 1114, 1122, 1126, 1143, 1144, 1158, 1189, 1208, 1217, 1225, 1253, 1254, 1308, 1314, 1326, 1335, 1342, 1368, 1380, 1388, 1407, 1416, 1443, 1474, 1476, 1487, 1506, 1508, 1519, 1529, 1536, 1598, 1645, 1679, 1766, 2177, 3000, 3012, 3073, 3102, 3108, 3110, 3114, 3140, 3153, 3459, 3466, 3508, 3538, 3551, 3579, 3597, 3684
Zero-point energy: 836.0 kJ/mol
Entropy at 298.15 K (vibrations below 60 cm^-1 counted as 60): 668.3 J/(mol K)
Rotational constants (GHz): 0.394, 0.179, 0.157

41
C#C[C@H]1[C@H](NN)[C@](F)(N(C)C)N[C@@]1(O[C@H](F)c1nnn[nH]1)C(N)=O C11H17F2N9O2
C -2.1208 1.5962 2.9853
C -1.6569 1.3143 1.9097
C -1.1218 1.0365 0.5827
C 0.2231 1.7587 0.3137
N 0.4999 2.0362 -1.0845
N -0.6403 2.5915 -1.7378
C 1.2356 0.7280 0.8149
F 1.1681 0.7834 2.2668
N 2.5586 0.9039 0.3897
C 3.1168 2.2033 0.7426
C 3.4553 -0.1909 0.7294
N 0.6714 -0.5258 0.4297
C -0.7582 -0.4415 0.2906
O -1.1841 -0.6240 -1.0596
C -0.5821 -1.6407 -1.7788
F 0.3446 -1.1084 -2.6303
C -1.6453 -2.3309 -2.5705
N -1.6169 -2.7153 -3.8234
N -2.8195 -3.3185 -4.0361
N -3.5410 -3.3081 -2.9646
N -2.8144 -2.6860 -2.0289
C -1.4751 -1.4867 1.1688
N -0.9787 -1.6003 2.4196
O -2.3767 -2.1817 0.7366
H -2.5309 1.8489 3.9318
H -1.8586 1.3575 -0.1500
H 0.2693 2.6782 0.8924
H 0.8156 1.1921 -1.5479
H -1.1368 1.8675 -2.2470
H -0.2995 3.2606 -2.4131
H 3.2413 2.3247 1.8231
H 2.4760 2.9903 0.3552
H 4.0893 2.2944 0.2645
H 4.4262 0.0162 0.2866
H 3.5854 -0.3109 1.8106
H 3.0897 -1.1202 0.2989
H 1.0074 -1.3104 0.9654
H -0.0556 -2.3393 -1.1267
H -3.1155 -2.5461 -1.0714
H -0.4219 -0.8493 2.7979
H -1.5231 -2.1475 3.0642

C#C[C@H]1[C@H](NN)[C@@](F)(N(C)C)N[C@@]1(O[C@@H](F)c1nnn[nH]1)C(N)=O, C11H17F2N9O2

Frequencies (harmonic, cm-1): 21, 34, 39, 48, 58, 73, 87, 94, 118, 119, 136, 143, 189, 199, 211, 214, 223, 230, 233, 258, 278, 306, 310, 338, 356, 368, 376, 394, 413, 432, 442, 447, 478, 509, 533, 560, 591, 624, 650, 656, 656, 673, 680, 690, 724, 740, 771, 780, 799, 818, 840, 892, 907, 943, 994, 999, 1038, 1054, 1072, 1074, 1078, 1083, 1090, 1102, 1105, 1112, 1123, 1125, 1153, 1189, 1201, 1204, 1208, 1244, 1252, 1271, 1298, 1319, 1330, 1333, 1346, 1366, 1379, 1388, 1411, 1438, 1444, 1469, 1481, 1482, 1495, 1508, 1512, 1520, 1534, 1597, 1608, 1682, 1760, 2179, 3003, 3009, 3050, 3102, 3104, 3105, 3108, 3140, 3183, 3458, 3462, 3489, 3579, 3580, 3585, 3586, 3721
Zero-point energy: 835.1 kJ/mol
Entropy at 298.15 K (vibrations below 60 cm^-1 counted as 60): 676.6 J/(mol K)
Rotational constants (GHz): 0.419, 0.156, 0.148

41
C#C[C@H]1[C@H](NN)[C@@](F)(N(C)C)N[C@@]1(O[C@@H](F)c1nnn[nH]1)C(N)=O C11H17F2N9O2
C -0.2637 3.5377 -0.4839
C -0.1213 2.3439 -0.5627
C 0.0231 0.8984 -0.6450
C 1.4866 0.3885 -0.6633
N 2.1477 0.4884 -1.9401
N 2.5087 1.8413 -2.2135
C 1.3174 -1.0606 -0.1862
F 0.8587 -1.7930 -1.3300
N 2.4621 -1.6836 0.3707
C 2.1711 -2.9705 0.9959
C 3.5945 -1.8144 -0.5446
N 0.2611 -0.9774 0.7681
C -0.6608 0.0936 0.4928
O -1.9025 -0.4749 0.1150
C -2.8020 0.3528 -0.5513
F -2.8013 0.0316 -1.8792
C -4.1675 0.1275 0.0113
N -5.2225 -0.3824 -0.5762
N -6.2037 -0.3572 0.3687
N -5.7709 0.1468 1.4758
N -4.4863 0.4604 1.2668
C -0.8970 0.9404 1.7657
N 0.1782 1.0509 2.5593
O -1.9659 1.4917 1.9761
H -0.3813 4.5908 -0.4119
H -0.4430 0.5391 -1.5665
H 2.0867 0.9326 0.0640
H 1.5576 0.0916 -2.6626
H 1.7356 2.3658 -2.6089
H 3.2575 1.8206 -2.8904
H 1.4649 -2.8485 1.8132
H 3.0966 -3.3561 1.4162
H 1.7839 -3.7061 0.2825
H 3.8381 -0.8539 -0.9807
H 3.3905 -2.5227 -1.3541
H 4.4439 -2.1757 0.0310
H -0.2153 -1.8497 0.9463
H -2.5179 1.4005 -0.4622
H -3.8870 0.8814 1.9630
H 0.9441 0.4123 2.4334
H 0.1015 1.5981 3.3974

C#C[C@H]1[C@H](C(C)=O)[C@@](CN)(OC)S[C@H]1NNC=C, C12H19N3O2S

Frequencies (harmonic, cm-1): 30, 42, 47, 80, 88, 108, 124, 128, 139, 149, 167, 177, 190, 208, 225, 245, 262, 286, 311, 314, 357, 360, 371, 388, 421, 434, 496, 504, 529, 536, 607, 626, 645, 661, 669, 700, 745, 750, 794, 831, 841, 863, 877, 891, 937, 948, 954, 999, 1012, 1028, 1040, 1061, 1085, 1106, 1125, 1151, 1171, 1177, 1185, 1196, 1204, 1226, 1250, 1251, 1274, 1316, 1326, 1332, 1351, 1359, 1370, 1396, 1413, 1427, 1469, 1470, 1485, 1490, 1497, 1516, 1523, 1550, 1647, 1692, 1772, 2174, 3002, 3018, 3038, 3063, 3084, 3090, 3101, 3120, 3124, 3147, 3155, 3166, 3196, 3259, 3430, 3462, 3516, 3525, 3608
Zero-point energy: 803.1 kJ/mol
Entropy at 298.15 K (vibrations below 60 cm^-1 counted as 60): 604.4 J/(mol K)
Rotational constants (GHz): 0.563, 0.306, 0.233

37
C#C[C@H]1[C@H](C(C)=O)[C@@](CN)(OC)S[C@H]1NNC=C C12H19N3O2S
C -3.1577 1.9648 -1.1488
C -2.1214 1.6877 -0.5993
C -0.8898 1.3309 0.1002
C -0.9722 -0.0709 0.7367
C -1.8239 0.0170 2.0042
C -3.0466 -0.8487 2.0502
O -1.5522 0.8234 2.8665
C 0.4691 -0.6140 0.9487
C 0.8236 -0.9487 2.3906
N -0.0690 -1.9982 2.8601
O 0.5118 -1.7769 0.1249
C 1.7492 -2.4667 0.0881
S 1.6346 0.6793 0.3591
C 0.3623 1.3590 -0.7765
N 0.1878 0.6175 -2.0019
N 1.3560 0.5806 -2.7954
C 1.5158 1.7186 -3.5893
C 2.6851 2.3046 -3.8587
H -4.0604 2.2185 -1.6465
H -0.7243 2.0384 0.9150
H -1.4508 -0.7583 0.0403
H -3.5309 -0.7636 3.0179
H -2.7737 -1.8821 1.8477
H -3.7293 -0.5185 1.2639
H 0.6641 -0.0564 2.9912
H 1.8892 -1.1984 2.4463
H 0.0451 -2.1488 3.8522
H 0.1171 -2.8719 2.3868
H 1.6475 -3.2265 -0.6807
H 2.5667 -1.7920 -0.1716
H 1.9744 -2.9514 1.0407
H 0.6632 2.3756 -1.0253
H -0.0688 -0.3414 -1.8027
H 2.1806 0.3751 -2.2352
H 0.5877 2.0602 -4.0266
H 2.7323 3.1157 -4.5669
H 3.6076 1.9668 -3.4061

C#C[C@H]1[C@H](NNC=C)S[C@](CN)(OC)[C@@H]1C(C)=O, C12H19N3O2S

Frequencies (harmonic, cm-1): 25, 38, 54, 73, 100, 114, 124, 127, 152, 154, 165, 175, 189, 215, 218, 238, 278, 291, 309, 326, 331, 355, 372, 395, 414, 456, 467, 500, 522, 543, 559, 632, 648, 658, 663, 682, 755, 760, 776, 811, 838, 861, 886, 899, 930, 946, 986, 1003, 1008, 1036, 1057, 1066, 1097, 1116, 1123, 1150, 1164, 1181, 1191, 1214, 1226, 1256, 1261, 1264, 1267, 1314, 1316, 1322, 1340, 1373, 1391, 1393, 1411, 1435, 1466, 1478, 1479, 1486, 1500, 1502, 1519, 1526, 1669, 1698, 1758, 2174, 3011, 3020, 3048, 3067, 3070, 3084, 3099, 3103, 3126, 3148, 3156, 3166, 3198, 3260, 3458, 3461, 3482, 3513, 3599
Zero-point energy: 803.3 kJ/mol
Entropy at 298.15 K (vibrations below 60 cm^-1 counted as 60): 603.5 J/(mol K)
Rotational constants (GHz): 0.507, 0.311, 0.253

37
C#C[C@H]1[C@H](NNC=C)S[C@](CN)(OC)[C@@H]1C(C)=O C12H19N3O2S
C -3.0023 1.2206 -2.3682
C -2.1773 0.7925 -1.6005
C -1.1680 0.2457 -0.6993
C -1.8062 -0.6512 0.3715
N -2.3394 0.1286 1.4584
N -1.3314 0.8276 2.1531
C -1.7979 1.9370 2.8539
C -1.3229 2.3477 4.0325
S -0.5064 -1.8761 0.8467
C 0.7542 -1.2357 -0.3377
C 1.5627 -2.4588 -0.7970
N 2.7694 -2.0897 -1.5203
O 1.5330 -0.2075 0.2047
C 2.4261 -0.5956 1.2335
C -0.1057 -0.5782 -1.4315
C 0.7359 0.2132 -2.4322
C 0.9698 1.6762 -2.1968
O 1.1943 -0.3634 -3.3971
H -3.7319 1.6029 -3.0381
H -0.6760 1.0573 -0.1610
H -2.6386 -1.2150 -0.0449
H -2.8671 -0.4677 2.0884
H -0.7228 0.2184 2.6893
H -2.5617 2.4844 2.3192
H -1.6667 3.2750 4.4603
H -0.5710 1.7852 4.5692
H 1.8609 -3.0188 0.0914
H 0.8700 -3.0990 -1.3524
H 2.5387 -1.7427 -2.4420
H 3.3507 -2.9070 -1.6427
H 3.2253 -1.2191 0.8350
H 1.8913 -1.1232 2.0273
H 2.8448 0.3230 1.6327
H -0.5872 -1.3762 -1.9986
H 1.6682 2.0491 -2.9392
H 0.0250 2.2157 -2.2755
H 1.3602 1.8248 -1.1916

C#C[C@H]1[C@H](NNC=C)S[C@@](CN)(OC)[C@@H]1C(C)=O, C12H19N3O2S

Frequencies (harmonic, cm-1): 32, 38, 60, 70, 94, 106, 110, 132, 138, 155, 168, 175, 187, 193, 214, 245, 271, 284, 292, 312, 349, 376, 402, 416, 426, 463, 466, 504, 509, 534, 571, 594, 648, 655, 662, 678, 700, 753, 786, 837, 846, 864, 884, 897, 928, 955, 960, 984, 1005, 1012, 1044, 1057, 1116, 1122, 1144, 1154, 1169, 1180, 1190, 1198, 1209, 1226, 1240, 1258, 1271, 1298, 1317, 1329, 1377, 1383, 1390, 1393, 1406, 1415, 1466, 1476, 1479, 1483, 1492, 1511, 1517, 1524, 1674, 1698, 1771, 2174, 3017, 3037, 3044, 3062, 3084, 3089, 3092, 3108, 3109, 3145, 3156, 3164, 3201, 3261, 3462, 3484, 3494, 3507, 3594
Zero-point energy: 802.7 kJ/mol
Entropy at 298.15 K (vibrations below 60 cm^-1 counted as 60): 606.6 J/(mol K)
Rotational constants (GHz): 0.531, 0.296, 0.266

37
C#C[C@H]1[C@H](NNC=C)S[C@@](CN)(OC)[C@@H]1C(C)=O C12H19N3O2S
C -2.5479 2.5471 -0.7243
C -1.7818 1.6565 -0.4538
C -0.8280 0.5866 -0.1741
C -1.1399 -0.6602 -1.0101
N -2.2576 -1.3890 -0.4738
N -2.0000 -1.9442 0.7963
C -3.1375 -2.0381 1.6029
C -3.3821 -3.0355 2.4548
S 0.4368 -1.6136 -1.0820
C 1.5229 -0.2428 -0.4980
C 2.1403 -0.6178 0.8621
N 1.2447 -0.8471 1.9711
O 2.6514 -0.0847 -1.3243
C 2.4432 0.2321 -2.6891
C 0.6037 1.0076 -0.4882
C 1.1374 2.0689 0.4654
C 2.2492 2.9306 -0.0606
O 0.6950 2.1880 1.5868
H -3.2323 3.3286 -0.9431
H -0.9012 0.3041 0.8751
H -1.4167 -0.3757 -2.0243
H -2.5809 -2.0933 -1.1271
H -1.4631 -2.8026 0.7527
H -3.7883 -1.1795 1.5146
H -4.2308 -2.9833 3.1167
H -2.7303 -3.8956 2.5273
H 2.8402 0.1753 1.1333
H 2.7386 -1.5114 0.6805
H 0.5048 -1.4869 1.7120
H 0.8170 0.0164 2.2767
H 3.3787 0.0111 -3.1939
H 1.6467 -0.3779 -3.1167
H 2.2103 1.2901 -2.8283
H 0.6181 1.4230 -1.4981
H 2.6411 3.5612 0.7311
H 1.8634 3.5518 -0.8709
H 3.0350 2.3000 -0.4787

C#C[C@H]1[C@H]2[C@H](CC[C@H]1NO)NC[C@@]2(COc1ccccc1)C(C)C, C20H28N2O2

Frequencies (harmonic, cm-1): 20, 28, 38, 62, 79, 90, 99, 117, 121, 149, 157, 170, 186, 223, 232, 246, 252, 263, 280, 297, 309, 321, 333, 336, 364, 395, 418, 427, 442, 451, 464, 485, 515, 536, 572, 578, 596, 618, 622, 644, 646, 652, 689, 702, 764, 776, 830, 843, 845, 862, 870, 894, 899, 911, 918, 930, 944, 958, 975, 977, 987, 996, 1008, 1013, 1022, 1034, 1044, 1054, 1061, 1078, 1101, 1107, 1110, 1123, 1136, 1144, 1155, 1170, 1182, 1193, 1199, 1202, 1207, 1226, 1244, 1264, 1278, 1284, 1304, 1309, 1320, 1330, 1340, 1346, 1357, 1358, 1362, 1366, 1370, 1384, 1391, 1401, 1407, 1416, 1417, 1423, 1428, 1473, 1489, 1491, 1493, 1498, 1499, 1507, 1509, 1516, 1520, 1526, 1537, 1636, 1653, 2161, 3004, 3011, 3017, 3026, 3032, 3033, 3038, 3043, 3051, 3064, 3067, 3076, 3093, 3100, 3101, 3108, 3115, 3122, 3143, 3182, 3189, 3201, 3210, 3221, 3456, 3474, 3480, 3838
Zero-point energy: 1190.7 kJ/mol
Entropy at 298.15 K (vibrations below 60 cm^-1 counted as 60): 657.1 J/(mol K)
Rotational constants (GHz): 0.301, 0.178, 0.149

52
C#C[C@H]1[C@H]2[C@H](CC[C@H]1NO)NC[C@@]2(COc1ccccc1)C(C)C C20H28N2O2
C -3.0985 0.1532 1.3697
C -1.9431 0.1089 1.7156
C -0.5396 0.1141 2.1389
C 0.4432 -0.0267 0.9735
C 1.8961 0.0043 1.4468
C 2.2135 1.3104 2.1354
C 1.2555 1.4771 3.3166
C -0.2162 1.4160 2.9136
N -0.5494 2.5594 2.0628
O -0.6026 3.7145 2.9205
N 2.6689 -0.3006 0.2460
C 1.8991 -1.3763 -0.4017
C 0.3920 -1.2293 -0.0052
C -0.4330 -0.8487 -1.2334
O 0.1267 0.3286 -1.8032
C -0.4809 0.8363 -2.9089
C -1.6284 0.3031 -3.4900
C -2.1680 0.9145 -4.6218
C -1.5781 2.0402 -5.1753
C -0.4277 2.5639 -4.5865
C 0.1193 1.9695 -3.4621
C -0.2054 -2.5263 0.5983
C 0.5586 -3.0816 1.8026
C -0.3277 -3.6525 -0.4329
H -4.1166 0.1786 1.0683
H -0.4052 -0.7055 2.8480
H 0.3220 0.8725 0.3654
H 2.0710 -0.8104 2.1583
H 3.2475 1.3270 2.4805
H 2.0798 2.1344 1.4296
H 1.4276 2.4239 3.8271
H 1.4419 0.6859 4.0481
H -0.8352 1.4377 3.8177
H -1.5150 2.4457 1.7686
H -0.0117 4.3295 2.4821
H 2.6220 0.5154 -0.3565
H 2.2876 -2.3339 -0.0563
H 2.0401 -1.3323 -1.4799
H -1.4740 -0.6669 -0.9488
H -0.4035 -1.6421 -1.9823
H -2.1069 -0.5714 -3.0779
H -3.0602 0.4971 -5.0673
H -2.0041 2.5057 -6.0518
H 0.0447 3.4406 -5.0068
H 1.0096 2.3643 -2.9935
H -1.2162 -2.2779 0.9365
H 0.7121 -2.3520 2.5929
H -0.0027 -3.9135 2.2283
H 1.5368 -3.4659 1.5132
H -0.6257 -4.5758 0.0636
H -1.0691 -3.4447 -1.2016
H 0.6293 -3.8379 -0.9248